**Conformers, calculated (gas phase, atoms numbered as in the SMILES, hydrogens last, ±0.004 eV)**

CC#C[C@@H](N)C(=O)NCc1ccc(C#N)cc1:

conformer: shape, relative energy (eV)
1: C3-C4-N5-H22 -35°; C3-C4-C6-O7 81°; C4-C6-N8-C9 179°; C6-N8-C9-C10 91°; N8-C9-C10-C11 108°, 0.000
2: C3-C4-N5-H22 37°; C3-C4-C6-O7 40°; C4-C6-N8-C9 -179°; C6-N8-C9-C10 -91°; N8-C9-C10-C11 70°; hydrogen bond N8-H···N5 2.12 Å, 0.001
3: C3-C4-N5-H22 39°; C3-C4-C6-O7 43°; C4-C6-N8-C9 -175°; C6-N8-C9-C10 89°; N8-C9-C10-C11 104°, 0.002
4: C3-C4-N5-H22 -69°; C3-C4-C6-O7 -172°; C4-C6-N8-C9 179°; C6-N8-C9-C10 -91°; N8-C9-C10-C11 74°, 0.026
5: C3-C4-N5-H22 175°; C3-C4-C6-O7 -175°; C4-C6-N8-C9 179°; C6-N8-C9-C10 -94°; N8-C9-C10-C11 69°, 0.026

CS[C@@H]1C[C@@H]2[C@@H](C[C@H](O)C(N)=O)[C@H](C#N)C[C@H]21:

1: C1-S2-C3-C4 -71°; C5-C6-C7-C8 178°; C6-C7-C8-O9 -169°; C7-C8-O9-H29 -98°; C7-C8-C10-N11 -88°; hydrogen bond O9-H···O12 2.03 Å; hydrogen bond N11-H···N15 2.24 Å, 0.000
2: C1-S2-C3-C4 173°; C5-C6-C7-C8 -67°; C6-C7-C8-O9 69°; C7-C8-O9-H29 -122°; C7-C8-C10-N11 -62°; hydrogen bond O9-H···O12 1.95 Å, 0.022
3: C1-S2-C3-C4 172°; C5-C6-C7-C8 -179°; C6-C7-C8-O9 -74°; C7-C8-O9-H29 107°; C7-C8-C10-N11 124°, 0.033
4: C1-S2-C3-C4 -71°; C5-C6-C7-C8 177°; C6-C7-C8-O9 48°; C7-C8-O9-H29 -69°; C7-C8-C10-N11 159°, 0.048
5: C1-S2-C3-C4 171°; C5-C6-C7-C8 -174°; C6-C7-C8-O9 51°; C7-C8-O9-H29 71°; C7-C8-C10-N11 139°, 0.083

CS[C@@H]1C[C@@H]2[C@H]1C[C@H](C#N)[C@H]2C[C@@H](O)C(N)=O:

1: C1-S2-C3-C4 -71°; C8-C11-C12-C13 -70°; C11-C12-C13-O14 178°; C12-C13-O14-H33 92°; C12-C13-C15-N16 94°; hydrogen bond O14-H···O17 2.10 Å; hydrogen bond N16-H···N10 2.23 Å, 0.000
2: C1-S2-C3-C4 174°; C8-C11-C12-C13 179°; C11-C12-C13-O14 55°; C12-C13-O14-H33 116°; C12-C13-C15-N16 66°; hydrogen bond O14-H···O17 1.96 Å, 0.048
3: C1-S2-C3-C4 -71°; C8-C11-C12-C13 178°; C11-C12-C13-O14 54°; C12-C13-O14-H33 119°; C12-C13-C15-N16 63°; hydrogen bond O14-H···O17 1.94 Å, 0.056
4: C1-S2-C3-C4 -71°; C8-C11-C12-C13 -170°; C11-C12-C13-O14 59°; C12-C13-O14-H33 113°; C12-C13-C15-N16 68°; hydrogen bond O14-H···O17 1.97 Å, 0.067

CN[C@@H]1[C@@H](C)CC[C@@H]1N(C(=O)Nc1ccccc1)C(=O)OC:

1: C1-N2-C3-C4 -165°; C7-C8-N9-C10 -58°; C8-N9-C10-O11 -9°; N9-C10-N12-C13 177°; C10-N12-C13-C14 -170°; hydrogen bond N2-H···O11 2.20 Å; hydrogen bond N12-H···O20 1.75 Å, 0.000
2: C1-N2-C3-C4 -89°; C7-C8-N9-C10 -59°; C8-N9-C10-O11 -6°; N9-C10-N12-C13 177°; C10-N12-C13-C14 -169°; hydrogen bond N2-H···O11 2.28 Å; hydrogen bond N12-H···O20 1.76 Å, 0.038
3: C1-N2-C3-C4 -160°; C7-C8-N9-C10 -37°; C8-N9-C10-O11 111°; N9-C10-N12-C13 170°; C10-N12-C13-C14 -175°; hydrogen bond N12-H···N2 1.89 Å, 0.062
4: C1-N2-C3-C4 -152°; C7-C8-N9-C10 -62°; C8-N9-C10-O11 11°; N9-C10-N12-C13 -179°; C10-N12-C13-C14 -6°; hydrogen bond N12-H···O20 1.75 Å, 0.080

CN[C@@H]1[C@H](C)CC[C@@H]1N(C(=O)Nc1ccccc1)C(=O)OC:

1: C1-N2-C3-C4 -93°; C7-C8-N9-C10 140°; C8-N9-C10-O11 -2°; N9-C10-N12-C13 -179°; C10-N12-C13-C14 -7°; hydrogen bond N12-H···O20 1.75 Å, 0.000
2: C1-N2-C3-C4 -153°; C7-C8-N9-C10 -23°; C8-N9-C10-O11 121°; N9-C10-N12-C13 168°; C10-N12-C13-C14 -170°; hydrogen bond N12-H···N2 1.87 Å, 0.001
3: C1-N2-C3-C4 -76°; C7-C8-N9-C10 136°; C8-N9-C10-O11 1°; N9-C10-N12-C13 -178°; C10-N12-C13-C14 -179°; hydrogen bond N12-H···O20 1.76 Å, 0.019
4: C1-N2-C3-C4 -107°; C7-C8-N9-C10 -40°; C8-N9-C10-O11 -21°; N9-C10-N12-C13 175°; C10-N12-C13-C14 8°; hydrogen bond N2-H···O11 1.97 Å; hydrogen bond N12-H···O20 1.79 Å, 0.046

CN[C@@H]1[C@H](C)CC[C@H]1N(C(=O)Nc1ccccc1)C(=O)OC:

1: C1-N2-C3-C4 -174°; C7-C8-N9-C10 -110°; C8-N9-C10-O11 2°; N9-C10-N12-C13 179°; C10-N12-C13-C14 -175°; hydrogen bond N12-H···O20 1.75 Å, 0.000
2: C1-N2-C3-C4 -65°; C7-C8-N9-C10 58°; C8-N9-C10-O11 -2°; N9-C10-N12-C13 -180°; C10-N12-C13-C14 -1°; hydrogen bond N12-H···O20 1.75 Å, 0.007
3: C1-N2-C3-C4 -80°; C7-C8-N9-C10 -136°; C8-N9-C10-O11 -10°; N9-C10-N12-C13 175°; C10-N12-C13-C14 -168°; hydrogen bond N12-H···O20 1.77 Å, 0.021
4: C1-N2-C3-C4 -74°; C7-C8-N9-C10 58°; C8-N9-C10-O11 -1°; N9-C10-N12-C13 -180°; C10-N12-C13-C14 -180°; hydrogen bond N12-H···O20 1.75 Å, 0.038